# Conformers, calculated (gas phase, atoms numbered as in the SMILES, hydrogens last, machine-learned potential, ±0.1 kcal/mol)

## C#CCC#CCNC(C)=O

conformer	shape	relative energy (kcal/mol)
1	C5-C6-N7-C8 -179°; C6-N7-C8-C9 -179°	0.00
2	C5-C6-N7-C8 -180°; C6-N7-C8-C9 178°	0.04
3	C5-C6-N7-C8 177°; C6-N7-C8-C9 179°	0.07
4	C5-C6-N7-C8 -179°; C6-N7-C8-C9 178°	0.17
5	C5-C6-N7-C8 179°; C6-N7-C8-C9 180°	0.21

## C=C[C@H]1C[C@@H](C(C)(C)C)CO1

conformer	shape	relative energy (kcal/mol)
1	C1-C2-C3-C4 118°; C4-C5-C6-C7 -67°	0.00
2	C1-C2-C3-C4 -114°; C4-C5-C6-C7 174°	0.25
3	C1-C2-C3-C4 20°; C4-C5-C6-C7 64°	0.54

## N#C[C@](O)(CN)c1ccccc1

conformer	shape	relative energy (kcal/mol)
1	C2-C3-O4-H13 -80°; C2-C3-C5-N6 67°; C3-C5-N6-H16 159°; C2-C3-C7-C8 -146°; hydrogen bond O4-H···N6 2.11 Å	0.00
2	C2-C3-O4-H13 -150°; C2-C3-C5-N6 169°; C3-C5-N6-H16 79°; C2-C3-C7-C8 -133°; hydrogen bond O4-H···N6 2.07 Å	1.70
3	C2-C3-O4-H13 65°; C2-C3-C5-N6 58°; C3-C5-N6-H16 -65°; C2-C3-C7-C8 26°	1.85
4	C2-C3-O4-H13 70°; C2-C3-C5-N6 -59°; C3-C5-N6-H16 -56°; C2-C3-C7-C8 17°	2.37